Calculated reaction enthalpies from bond strengths (isolated molecules, 298.15 K, bond dissociation enthalpies in kJ/mol, from a machine-learned potential, ±2 kJ/mol)

NCC1CCN(C(N)=O)C1 + [H][H] -> N + NCC1CCN(C=O)C1; broken N-C in NCC1CCN(C(N)=O)C1 404, H-H in [H][H] 435; formed N-H in N 449, C-H in NCC1CCN(C=O)C1 393; ΔH 839 - 842 = -3 kJ/mol